Dissociation curves (calculated, isolated molecules, molecules kept rigid in the shapes that they have in contact, zero with the same shapes far apart, from a machine-learned potential, ±0.004 eV):

**C[NH3+] and CS(C)(=O)=O, N···S**

| distance (Å) | interaction energy (eV) |
| --- | --- |
| 2.90 | -0.871 |
| 3.10 | -1.242 |
| 3.30 | -1.326 |
| 3.50 | -1.279 |
| 3.70 | -1.181 |
| 4.00 | -1.014 |
| 4.30 | -0.862 |
| 4.80 | -0.669 |
| 5.30 | -0.535 |
| 6.30 | -0.364 |
| 7.30 | -0.263 |
| 9.30 | -0.156 |

**Cc1ccccc1 and OO, C···H**

| distance (Å) | interaction energy (eV) |
| --- | --- |
| 2.01 | -0.114 |
| 2.21 | -0.204 |
| 2.41 | -0.224 |
| 2.61 | -0.212 |
| 2.81 | -0.188 |
| 3.11 | -0.147 |
| 3.41 | -0.113 |
| 3.91 | -0.072 |
| 4.41 | -0.047 |
| 5.41 | -0.021 |
| 6.41 | -0.010 |
| 8.41 | -0.003 |

**CN(C)C1=CC1 and C=C, C···C**

| distance (Å) | interaction energy (eV) |
| --- | --- |
| 3.13 | -0.062 |
| 3.33 | -0.107 |
| 3.53 | -0.118 |
| 3.73 | -0.111 |
| 3.93 | -0.099 |
| 4.23 | -0.078 |
| 4.53 | -0.059 |
| 5.03 | -0.036 |
| 5.53 | -0.022 |
| 6.53 | -0.009 |
| 7.53 | -0.005 |
| 9.53 | -0.001 |

**C=CC1=CCC1 and CBr, C···Br**

| distance (Å) | interaction energy (eV) |
| --- | --- |
| 3.44 | -0.061 |
| 3.64 | -0.130 |
| 3.84 | -0.146 |
| 4.04 | -0.137 |
| 4.24 | -0.119 |
| 4.54 | -0.091 |
| 4.84 | -0.066 |
| 5.34 | -0.039 |
| 5.84 | -0.023 |
| 6.84 | -0.010 |
| 7.84 | -0.005 |
| 9.84 | -0.001 |

**CC(C)/C=C/O and CC(C)=O, H···O**

| distance (Å) | interaction energy (eV) |
| --- | --- |
| 1.46 | -0.142 |
| 1.66 | -0.338 |
| 1.86 | -0.380 |
| 2.06 | -0.358 |
| 2.26 | -0.313 |
| 2.56 | -0.241 |
| 2.86 | -0.181 |
| 3.36 | -0.111 |
| 3.86 | -0.070 |
| 4.86 | -0.032 |
| 5.86 | -0.016 |
| 7.86 | -0.006 |

**C#CC(N)=O and O, O···H**

| distance (Å) | interaction energy (eV) |
| --- | --- |
| 1.51 | -0.172 |
| 1.71 | -0.391 |
| 1.91 | -0.440 |
| 2.11 | -0.413 |
| 2.31 | -0.359 |
| 2.61 | -0.271 |
| 2.91 | -0.197 |
| 3.41 | -0.115 |
| 3.91 | -0.070 |
| 4.91 | -0.030 |
| 5.91 | -0.016 |
| 7.91 | -0.007 |